Acidities (calculated, isolated molecules, 298.15 K, from a machine-learned potential, ±0.5 kcal/mol)

**NC(CC(F)F)C(=O)O**

ion formed,atom,deprotonation enthalpy (kcal/mol)
NC(CC(F)F)C(=O)[O-],O,333.6
N[C-](CC(F)F)C(=O)O,C,359.7

**NC(=O)C1=CCC1**

ion formed,atom,deprotonation enthalpy (kcal/mol)
[NH-]C(=O)C1=CCC1,N,357.7

**CC1CC(C=NO)N1**

ion formed,atom,deprotonation enthalpy (kcal/mol)
CC1CC(C=N[O-])N1,O,360.4

**Cc1nc(CN)c[nH]1**

ion formed,atom,deprotonation enthalpy (kcal/mol)
Cc1nc(CN)c[n-]1,N,347.9
Cc1nc(C[NH-])c[nH]1,N,401.0

**CN(C)CC(O)CCO**

ion formed,atom,deprotonation enthalpy (kcal/mol)
CN(C)CC(O)CC[O-],O,361.1
CN(C)CC([O-])CCO,O,361.5